Enthalpies of isomers, calculated (isolated molecules, 298.15 K)

**C7H9FO (±0.19 kcal/mol)**

| isomer | ΔH relative to the lowest isomer listed (kcal/mol) |
| --- | --- |
| C=CCCC(=O)/C=C/F | 0.0 |
| C=CCCC(=O)/C=C\F | 1.0 |

**C6H10N6O2 (±0.2 kcal/mol)**

| isomer | ΔH relative to the lowest isomer listed (kcal/mol) |
| --- | --- |
| NC/C=C/n1ncc(/C(=N/O)NO)n1 | 0.0 |
| NC/C=C/n1ncc(/C(=N\O)NO)n1 | 1.5 |
| NC/C=C\n1ncc(/C(=N/O)NO)n1 | 1.7 |
| NC/C=C\n1ncc(/C(=N\O)NO)n1 | 3.3 |

**C8H13NO2 (±0.2 kcal/mol)**

| isomer | ΔH relative to the lowest isomer listed (kcal/mol) |
| --- | --- |
| CO/C=C(\NC(C)=O)C1CC1 | 0.0 |
| CO/C=C(/NC(C)=O)C1CC1 | 1.4 |

**C12H13ClO2 (±0.2 kcal/mol)**

| isomer | ΔH relative to the lowest isomer listed (kcal/mol) |
| --- | --- |
| CC(=O)CC/C(O)=C/c1ccc(Cl)cc1 | 0.0 |
| CC(=O)CC/C(O)=C\c1ccc(Cl)cc1 | 2.6 |

**C9H11NO (±0.5 kcal/mol)**

| isomer | ΔH relative to the lowest isomer listed (kcal/mol) |
| --- | --- |
| c1cc([C@@H]2CCCO2)ccn1 | 0.0 |
| O[C@@H]1CC[C@H]1c1ccncc1 | 9.5 |
| CC(=O)/C(=C\CC#N)C1CC1 | 27.0 |
| CC#C/C=C(/C(N)=O)C1CC1 | 39.7 |
| C#CC/C(=C\C(N)=O)C1CC1 | 47.2 |

**C10H10N2 (±0.2 kcal/mol)**

| isomer | ΔH relative to the lowest isomer listed (kcal/mol) |
| --- | --- |
| N#CC/N=C/Cc1ccccc1 | 0.0 |
| N#CC/N=C\Cc1ccccc1 | 2.6 |

**C10H13NO3 (±0.2 kcal/mol)**

| isomer | ΔH relative to the lowest isomer listed (kcal/mol) |
| --- | --- |
| CC(=O)[C@@H](O)[C@H](O)Cc1ccncc1 | 0.0 |
| CC(=O)[C@@H](O)[C@@H](O)Cc1ccncc1 | 1.8 |

**C6H9F2NO (±0.2 kcal/mol)**

| isomer | ΔH relative to the lowest isomer listed (kcal/mol) |
| --- | --- |
| C=CC/C(CC(F)F)=N/O | 0.0 |
| C=CC/C(CC(F)F)=N\O | 1.1 |